Reaction enthalpies from bond strengths, computed (isolated molecules, 298.15 K, bond dissociation enthalpies in kcal/mol, machine-learned potential, ±0.5 kcal/mol):

O=CC1=CCC1 + chlorine, ClCl -> ClC1=CCC1 + O=CCl: ΔH -25.3 kcal/mol
  broken: C-C in O=CC1=CCC1 98.6, Cl-Cl in chlorine, ClCl 57.8
  formed: C-Cl in ClC1=CCC1 98.8, C-Cl in O=CCl 82.9

NC(S)C(=O)OCC=O + chlorine, ClCl -> NC(S)C(=O)OCCl + O=CCl: ΔH -26.9 kcal/mol
  broken: C-C in NC(S)C(=O)OCC=O 81.5, Cl-Cl in chlorine, ClCl 57.8
  formed: C-Cl in NC(S)C(=O)OCCl 83.3, C-Cl in O=CCl 82.9